Enthalpies of isomers, computed (isolated molecules, 298.15 K)

C5H13NO2 (±0.016 eV):

isomer: relative enthalpy (eV)
NC(CCO)CCO: 0.000
CN(C)C[C@@H](O)CO: 0.335
COC[C@@H](O)CCN: 0.383
COCC[C@@H](N)CO: 0.440
COC[C@@H](O)N(C)C: 0.764
C[N+](C)([O-])CCCO: 2.064
COCC[N+](C)(C)[O-]: 2.764
COOCCCCN: 2.858

C16H19N3 (±0.013 eV):

CC(C)c1ccccc1NC/C=N/c1ccncc1: 0.000
CC(C)c1ccccc1NC/C=N\c1ccncc1: 0.154

C17H28N2OS2 (±0.014 eV):

CN(C)[C@@H]1SCC[C@H](/C=C/[C@]23CCCC[C@H]2S3)C[C@H]1/C=N\O: 0.000
CN(C)[C@@H]1SCC[C@@H](/C=C/[C@@]23CCCC[C@H]2S3)C[C@H]1/C=N/O: 1.200
CN(C)[C@@H]1SCC[C@H](/C=C/[C@]23CCCC[C@@H]2S3)C[C@H]1/C=N\O: 1.202
CN(C)[C@@H]1SCC[C@H](/C=C/[C@@]23CCCC[C@H]2S3)C[C@@H]1/C=N\O: 1.417

C13H16N2O (±0.03 eV):

C=C[C@@H]1CCCc2cc(NC(C)=O)ncc21: 0.000
Cc1cc2ccncc2cc1NCCCO: 0.344
CN(C)c1cc(CCO)cc2ncccc12: 0.785
N#C[C@@H]1CCCO[C@H]1CNc1ccccc1: 0.873
C(=N\c1ccccc1)/[C@@H]1C[C@@H]2NCC[C@@H]2O1: 1.361
COCC(C)(C)c1ccc2nnccc2c1: 1.734
C(=N\c1ccccc1)/N1CCC[C@@H]2OC[C@@H]21: 1.737
CCONc1ccc(C)c2cnc(C)cc12: 1.778
c1cc(CC2CCNCC2)c2conc2c1: 2.143
O/N=C/C1(/C=N/c2ccccc2)CCCC1: 2.424
c1ccc(/N=N/[C@@H]2OCC[C@@H]3CC[C@@H]32)cc1: 2.732
C#Cc1[nH]ncc1O[C@@H]1CCC[C@H](C=C)C1: 3.492

C11H14O (±0.02 eV):

CC[C@@H](C=O)Cc1ccccc1: 0.000
c1ccc2c(c1)CCCOCC2: 0.167
CC/C(O)=C/Cc1ccccc1: 0.189
CCC/C=C/c1cccc(O)c1: 0.192
Cc1cccc(/C=C/CCO)c1: 0.301
C=C(C)CCOc1ccccc1: 0.693
CC(C)/C=C/C=C/c1ccco1: 1.158
COCc1ccc(C2CC2)cc1: 1.223
C=CCc1ccc(C2CCC2)o1: 1.713
C=CC[C@@H]1CC[C@H]1c1ccco1: 1.753
CC(=O)/C=C/C=C/C=C\C1CC1: 1.987
c1coc([C@@H]2CC[C@H]2C2CC2)c1: 2.008

C7H12N4O (±0.02 eV):

CC(C)(C)n1cnc(C(N)=O)n1: 0.000
CC(=O)Nc1cc(N(C)C)[nH]n1: 0.956
CN/C(C)=C\c1nonc1NC: 3.188